Calculated conformers (isolated molecules, atoms numbered as in the SMILES, hydrogens last, machine-learned potential, ±0.4 kJ/mol):

**CSC[C@@H](C=O)N=O**

conformer	shape	relative energy (kJ/mol)
1	C1-S2-C3-C4 74°; S2-C3-C4-C5 159°; C3-C4-C5-O6 -14°; C3-C4-N7-O8 166°	0.0
2	C1-S2-C3-C4 57°; S2-C3-C4-C5 47°; C3-C4-C5-O6 -124°; C3-C4-N7-O8 101°	0.6
3	C1-S2-C3-C4 178°; S2-C3-C4-C5 169°; C3-C4-C5-O6 -10°; C3-C4-N7-O8 163°	1.9
4	C1-S2-C3-C4 -66°; S2-C3-C4-C5 179°; C3-C4-C5-O6 -89°; C3-C4-N7-O8 106°	2.0
5	C1-S2-C3-C4 -71°; S2-C3-C4-C5 178°; C3-C4-C5-O6 -96°; C3-C4-N7-O8 -53°	6.2

**CSC[C@@H](CF)N=O**

conformer	shape	relative energy (kJ/mol)
1	C1-S2-C3-C4 76°; S2-C3-C4-C5 68°; C3-C4-C5-F6 58°; C3-C4-N7-O8 -4°	0.0
2	C1-S2-C3-C4 -64°; S2-C3-C4-C5 -179°; C3-C4-C5-F6 -173°; C3-C4-N7-O8 118°	3.1
3	C1-S2-C3-C4 74°; S2-C3-C4-C5 64°; C3-C4-C5-F6 48°; C3-C4-N7-O8 83°	3.6
4	C1-S2-C3-C4 -78°; S2-C3-C4-C5 -48°; C3-C4-C5-F6 -169°; C3-C4-N7-O8 102°	3.9
5	C1-S2-C3-C4 -97°; S2-C3-C4-C5 63°; C3-C4-C5-F6 49°; C3-C4-N7-O8 86°	4.6

**CSC[C@@H](Cc1ccccc1)N=O**

conformer	shape	relative energy (kJ/mol)
1	C1-S2-C3-C4 72°; S2-C3-C4-C5 63°; C3-C4-C5-C6 54°; C4-C5-C6-C7 81°; C3-C4-N12-O13 -5°	0.0
2	C1-S2-C3-C4 -72°; S2-C3-C4-C5 176°; C3-C4-C5-C6 -64°; C4-C5-C6-C7 -75°; C3-C4-N12-O13 136°	0.8
3	C1-S2-C3-C4 72°; S2-C3-C4-C5 68°; C3-C4-C5-C6 -171°; C4-C5-C6-C7 -89°; C3-C4-N12-O13 113°	1.0
4	C1-S2-C3-C4 84°; S2-C3-C4-C5 174°; C3-C4-C5-C6 -63°; C4-C5-C6-C7 103°; C3-C4-N12-O13 137°	1.9
5	C1-S2-C3-C4 73°; S2-C3-C4-C5 64°; C3-C4-C5-C6 48°; C4-C5-C6-C7 79°; C3-C4-N12-O13 91°	2.5

**CSC[C@@H](N=O)P(C)C**

conformer	shape	relative energy (kJ/mol)
1	C1-S2-C3-C4 -77°; S2-C3-C4-N5 76°; C3-C4-N5-O6 -144°; C3-C4-P7-C8 -175°	0.0
2	C1-S2-C3-C4 70°; S2-C3-C4-N5 66°; C3-C4-N5-O6 -142°; C3-C4-P7-C8 -73°	0.2
3	C1-S2-C3-C4 -175°; S2-C3-C4-N5 74°; C3-C4-N5-O6 24°; C3-C4-P7-C8 -178°	4.8
4	C1-S2-C3-C4 -78°; S2-C3-C4-N5 157°; C3-C4-N5-O6 22°; C3-C4-P7-C8 178°	5.2
5	C1-S2-C3-C4 -167°; S2-C3-C4-N5 173°; C3-C4-N5-O6 20°; C3-C4-P7-C8 -175°	5.8

**CSC[C@@H](N=O)c1ccccc1**

conformer	shape	relative energy (kJ/mol)
1	C1-S2-C3-C4 87°; S2-C3-C4-N5 176°; C3-C4-N5-O6 -108°; C3-C4-C7-C8 110°	0.0
2	C1-S2-C3-C4 69°; S2-C3-C4-N5 63°; C3-C4-N5-O6 -125°; C3-C4-C7-C8 118°	1.9
3	C1-S2-C3-C4 -67°; S2-C3-C4-N5 -178°; C3-C4-N5-O6 -112°; C3-C4-C7-C8 121°	3.0
4	C1-S2-C3-C4 78°; S2-C3-C4-N5 68°; C3-C4-N5-O6 17°; C3-C4-C7-C8 116°	5.1
5	C1-S2-C3-C4 -179°; S2-C3-C4-N5 177°; C3-C4-N5-O6 -120°; C3-C4-C7-C8 -61°	5.4

**CSC[C@@H](N=O)c1ccco1**

conformer	shape	relative energy (kJ/mol)
1	C1-S2-C3-C4 83°; S2-C3-C4-N5 170°; C3-C4-N5-O6 8°; C3-C4-C7-C8 126°	0.0
2	C1-S2-C3-C4 80°; S2-C3-C4-N5 171°; C3-C4-N5-O6 -115°; C3-C4-C7-C8 133°	0.4
3	C1-S2-C3-C4 -89°; S2-C3-C4-N5 66°; C3-C4-N5-O6 -126°; C3-C4-C7-C8 144°	4.0
4	C1-S2-C3-C4 -176°; S2-C3-C4-N5 174°; C3-C4-N5-O6 7°; C3-C4-C7-C8 130°	4.8
5	C1-S2-C3-C4 -72°; S2-C3-C4-N5 175°; C3-C4-N5-O6 11°; C3-C4-C7-C8 135°	4.9